Isomers of C11H14NO3PS (calculated, gas phase, 298.15 K, machine-learned potential, ±0.7 kcal/mol)

isomer: relative enthalpy (kcal/mol)
CP(C)CSC(=O)Cc1ccc([N+](=O)[O-])cc1: 0.0
CP(C)CC(=S)OCc1ccc([N+](=O)[O-])cc1: 12.9